**Conformers, calculated (gas phase, atoms numbered as in the SMILES, hydrogens last, from a machine-learned potential, ±0.4 kJ/mol)**

COC(=O)COC(=S)CNC(C)=O:

conformer,shape,ΔE (kJ/mol)
1,C1-O2-C3-O4 0°; O2-C3-C5-O6 175°; C3-C5-O6-C7 -74°; C5-O6-C7-S8 -13°; O6-C7-C9-N10 -54°,0.00
2,C1-O2-C3-O4 0°; O2-C3-C5-O6 177°; C3-C5-O6-C7 177°; C5-O6-C7-S8 -1°; O6-C7-C9-N10 -174°,2.34
3,C1-O2-C3-O4 0°; O2-C3-C5-O6 -176°; C3-C5-O6-C7 -178°; C5-O6-C7-S8 0°; O6-C7-C9-N10 -180°,2.46
4,C1-O2-C3-O4 -7°; O2-C3-C5-O6 -14°; C3-C5-O6-C7 -71°; C5-O6-C7-S8 -10°; O6-C7-C9-N10 -34°,3.69
5,C1-O2-C3-O4 0°; O2-C3-C5-O6 177°; C3-C5-O6-C7 174°; C5-O6-C7-S8 1°; O6-C7-C9-N10 20°,7.53

COC(=O)COC(=S)CS(C)(=O)=O:

conformer,shape,ΔE (kJ/mol)
1,C1-O2-C3-O4 0°; O2-C3-C5-O6 178°; C3-C5-O6-C7 -74°; C5-O6-C7-S8 -4°; O6-C7-C9-S10 -71°,0.00
2,C1-O2-C3-O4 1°; O2-C3-C5-O6 167°; C3-C5-O6-C7 -75°; C5-O6-C7-S8 -1°; O6-C7-C9-S10 -91°,1.03
3,C1-O2-C3-O4 1°; O2-C3-C5-O6 171°; C3-C5-O6-C7 -75°; C5-O6-C7-S8 0°; O6-C7-C9-S10 90°,1.72
4,C1-O2-C3-O4 -8°; O2-C3-C5-O6 -17°; C3-C5-O6-C7 -69°; C5-O6-C7-S8 -5°; O6-C7-C9-S10 -79°,2.86
5,C1-O2-C3-O4 4°; O2-C3-C5-O6 17°; C3-C5-O6-C7 73°; C5-O6-C7-S8 -3°; O6-C7-C9-S10 -90°,4.66

COC(=O)COC(=S)Cc1ccc(OC)cc1:

conformer,shape,ΔE (kJ/mol)
1,C1-O2-C3-O4 -5°; O2-C3-C5-O6 -13°; C3-C5-O6-C7 -72°; C5-O6-C7-S8 -8°; O6-C7-C9-C10 -81°,0.00
2,C1-O2-C3-O4 1°; O2-C3-C5-O6 169°; C3-C5-O6-C7 -72°; C5-O6-C7-S8 -4°; O6-C7-C9-C10 -70°,3.99
3,C1-O2-C3-O4 0°; O2-C3-C5-O6 -179°; C3-C5-O6-C7 -175°; C5-O6-C7-S8 -3°; O6-C7-C9-C10 -76°,5.95
4,C1-O2-C3-O4 0°; O2-C3-C5-O6 -177°; C3-C5-O6-C7 -175°; C5-O6-C7-S8 -3°; O6-C7-C9-C10 -77°,6.03
5,C1-O2-C3-O4 0°; O2-C3-C5-O6 -179°; C3-C5-O6-C7 -177°; C5-O6-C7-S8 -2°; O6-C7-C9-C10 -76°,6.07

COC(=O)COC(C)=S:

conformer,shape,ΔE (kJ/mol)
1,C1-O2-C3-O4 -1°; O2-C3-C5-O6 -168°; C3-C5-O6-C7 73°; C5-O6-C7-C8 -176°,0.00
2,C1-O2-C3-O4 -4°; O2-C3-C5-O6 -17°; C3-C5-O6-C7 -72°; C5-O6-C7-C8 179°,2.28
3,C1-O2-C3-O4 1°; O2-C3-C5-O6 -177°; C3-C5-O6-C7 -178°; C5-O6-C7-C8 -180°,6.36
4,C1-O2-C3-O4 0°; O2-C3-C5-O6 -29°; C3-C5-O6-C7 169°; C5-O6-C7-C8 180°,9.35
5,C1-O2-C3-O4 0°; O2-C3-C5-O6 -169°; C3-C5-O6-C7 -78°; C5-O6-C7-C8 -6°,35.01

COC(=S)CC(=O)O:

conformer,shape,ΔE (kJ/mol)
1,C1-O2-C3-S4 3°; O2-C3-C5-C6 76°; C3-C5-C6-O7 3°; C5-C6-O8-H14 -179°,0.00
2,C1-O2-C3-S4 1°; O2-C3-C5-C6 58°; C3-C5-C6-O7 -143°; C5-C6-O8-H14 178°,2.52
3,C1-O2-C3-S4 -2°; O2-C3-C5-C6 -97°; C3-C5-C6-O7 -148°; C5-C6-O8-H14 179°,3.59
4,C1-O2-C3-S4 -2°; O2-C3-C5-C6 -64°; C3-C5-C6-O7 -136°; C5-C6-O8-H14 -5°,12.99
5,C1-O2-C3-S4 4°; O2-C3-C5-C6 76°; C3-C5-C6-O7 1°; C5-C6-O8-H14 0°,21.78

COC(=S)CC(C)C:

conformer,shape,ΔE (kJ/mol)
1,C1-O2-C3-S4 0°; O2-C3-C5-C6 -107°; C3-C5-C6-C7 -178°,0.00
2,C1-O2-C3-S4 0°; O2-C3-C5-C6 66°; C3-C5-C6-C7 63°,0.78
3,C1-O2-C3-S4 -1°; O2-C3-C5-C6 -90°; C3-C5-C6-C7 57°,5.23